**Enthalpies of homolysis, computed (isolated molecules, 298.15 K, machine-learned potential, ±0.5 kcal/mol)**

NS(=O)(=O)C1CCCO1

bond	radicals formed	enthalpy of homolysis (kcal/mol)
N-S	amino radical, [NH2] + O=[S](=O)C1CCCO1	76.3
C-S	N[S](=O)=O + [CH]1CCCO1	70.7
N-H	[NH]S(=O)(=O)C1CCCO1 + hydrogen atom, [H]	108.3
C-H	NS(=O)(=O)[C]1CCCO1 + hydrogen atom, [H]	95.1
C-H	NS(=O)(=O)C1[CH]CCO1 + hydrogen atom, [H]	98.2
C-H	NS(=O)(=O)C1C[CH]CO1 + hydrogen atom, [H]	98.8
C-H	NS(=O)(=O)C1CC[CH]O1 + hydrogen atom, [H]	95.5

NS(=O)(=O)C1CCCS1

bond	radicals formed	enthalpy of homolysis (kcal/mol)
N-S	amino radical, [NH2] + O=[S](=O)C1CCCS1	77.7
C-S	N[S](=O)=O + [CH]1CCCS1	67.1
N-H	[NH]S(=O)(=O)C1CCCS1 + hydrogen atom, [H]	107.3
C-H	NS(=O)(=O)[C]1CCCS1 + hydrogen atom, [H]	90.9
C-H	NS(=O)(=O)C1[CH]CCS1 + hydrogen atom, [H]	98.8
C-H	NS(=O)(=O)C1C[CH]CS1 + hydrogen atom, [H]	98.3
C-H	NS(=O)(=O)C1CC[CH]S1 + hydrogen atom, [H]	93.2

NS(=O)(=O)C1CCN1

bond	radicals formed	enthalpy of homolysis (kcal/mol)
N-S	amino radical, [NH2] + O=[S](=O)C1CCN1	74.7
C-S	N[S](=O)=O + [CH]1CCN1	72.7
N-H	[NH]S(=O)(=O)C1CCN1 + hydrogen atom, [H]	107.6
C-H	NS(=O)(=O)[C]1CCN1 + hydrogen atom, [H]	93.0
C-H	NS(=O)(=O)C1[CH]CN1 + hydrogen atom, [H]	101.3
C-H	NS(=O)(=O)C1C[CH]N1 + hydrogen atom, [H]	95.5
N-H	NS(=O)(=O)C1CC[N]1 + hydrogen atom, [H]	95.9

NS(=O)(=O)C1CCO1

bond	radicals formed	enthalpy of homolysis (kcal/mol)
N-S	amino radical, [NH2] + O=[S](=O)C1CCO1	77.0
C-S	N[S](=O)=O + [CH]1CCO1	71.8
N-H	[NH]S(=O)(=O)C1CCO1 + hydrogen atom, [H]	107.9
C-H	NS(=O)(=O)[C]1CCO1 + hydrogen atom, [H]	96.8
C-H	NS(=O)(=O)C1[CH]CO1 + hydrogen atom, [H]	102.4
C-H	NS(=O)(=O)C1C[CH]O1 + hydrogen atom, [H]	98.7

NS(=O)(=O)C1CCSC1

bond	radicals formed	enthalpy of homolysis (kcal/mol)
N-S	amino radical, [NH2] + O=[S](=O)C1CCSC1	77.4
C-S	N[S](=O)=O + [CH]1CCSC1	73.1
N-H	[NH]S(=O)(=O)C1CCSC1 + hydrogen atom, [H]	106.4
C-H	NS(=O)(=O)[C]1CCSC1 + hydrogen atom, [H]	97.4
C-H	NS(=O)(=O)C1[CH]CSC1 + hydrogen atom, [H]	98.3
C-H	NS(=O)(=O)C1C[CH]SC1 + hydrogen atom, [H]	91.5
C-H	NS(=O)(=O)C1[CH]SCC1 + hydrogen atom, [H]	88.8

NS(=O)(=O)C1CNC1

bond	radicals formed	enthalpy of homolysis (kcal/mol)
N-S	amino radical, [NH2] + O=[S](=O)C1CNC1	78.4
C-S	N[S](=O)=O + [CH]1CNC1	77.0
N-H	[NH]S(=O)(=O)C1CNC1 + hydrogen atom, [H]	106.3
C-H	NS(=O)(=O)[C]1CNC1 + hydrogen atom, [H]	101.4
C-H	NS(=O)(=O)C1[CH]NC1 + hydrogen atom, [H]	93.8
N-H	NS(=O)(=O)C1C[N]C1 + hydrogen atom, [H]	94.2

NS(=O)(=O)C1COCN1

bond	radicals formed	enthalpy of homolysis (kcal/mol)
N-S	amino radical, [NH2] + O=[S](=O)C1COCN1	75.8
C-S	N[S](=O)=O + [CH]1COCN1	70.6
N-H	[NH]S(=O)(=O)C1COCN1 + hydrogen atom, [H]	107.2
C-H	NS(=O)(=O)[C]1COCN1 + hydrogen atom, [H]	93.5
C-H	NS(=O)(=O)C1[CH]OCN1 + hydrogen atom, [H]	93.8
C-H	NS(=O)(=O)C1CO[CH]N1 + hydrogen atom, [H]	95.3
N-H	NS(=O)(=O)C1COC[N]1 + hydrogen atom, [H]	95.0

NS(=O)(=O)C1CSCN1

bond	radicals formed	enthalpy of homolysis (kcal/mol)
N-S	amino radical, [NH2] + O=[S](=O)C1CSCN1	74.0
C-S	N[S](=O)=O + [CH]1CSCN1	68.5
N-H	[NH]S(=O)(=O)C1CSCN1 + hydrogen atom, [H]	108.5
C-H	NS(=O)(=O)[C]1CSCN1 + hydrogen atom, [H]	90.5
C-H	NS(=O)(=O)C1[CH]SCN1 + hydrogen atom, [H]	89.9
C-H	NS(=O)(=O)C1CS[CH]N1 + hydrogen atom, [H]	92.0
N-H	NS(=O)(=O)C1CSC[N]1 + hydrogen atom, [H]	94.9